**Computed binding of pairs of molecules (isolated molecules, best geometry found, against the relaxed molecules far apart, machine-learned potential, ±0.4 kJ/mol)**

pair,energy gained on contact (kJ/mol),closest contact
CC(C)CO with C=C (ethylene),13.3,H···C 2.52 Å
O=C(O)CP with c1cc[nH]c1 (pyrrole),33.0,O···H 2.08 Å
CC(=N)C(C)C with O (water),33.7,N···H 1.92 Å